**Computed conformers of Nc1ccc(C(=O)/C=C\[C@H](O)S)cc1 (isolated molecules, atoms numbered as in the SMILES, hydrogens last, from a machine-learned potential, ±0.004 eV)**

conformer,shape,energy above the lowest (eV)
1,H15-N1-C2-C3 -160°; C4-C5-C6-O7 11°; C5-C6-C8-C9 -167°; C8-C9-C10-O11 32°; C9-C10-O11-H22 -58°; hydrogen bond O11-H···O7 1.77 Å,0.000
2,H15-N1-C2-C3 -24°; C4-C5-C6-O7 166°; C5-C6-C8-C9 161°; C8-C9-C10-O11 50°; C9-C10-O11-H22 -52°; hydrogen bond O11-H···O7 1.73 Å,0.041
3,H15-N1-C2-C3 159°; C4-C5-C6-O7 -165°; C5-C6-C8-C9 -168°; C8-C9-C10-O11 28°; C9-C10-O11-H22 -54°; hydrogen bond O11-H···O7 1.74 Å,0.043
4,H15-N1-C2-C3 -24°; C4-C5-C6-O7 167°; C5-C6-C8-C9 162°; C8-C9-C10-O11 -143°; C9-C10-O11-H22 -172°,0.094